Conformers (computed, isolated molecules, atoms numbered as in the SMILES, hydrogens last, ±0.4 kJ/mol):

N#Cc1ccc(/C(Cc2ccncc2)=N/O)cc1

conformer	shape	energy above the lowest (kJ/mol)
1	C5-C6-C7-C8 -162°; C6-C7-C8-C9 -83°; C7-C8-C9-C10 -40°; C7-N15-O16-H27 178°	0.0
2	C5-C6-C7-C8 -162°; C6-C7-C8-C9 -84°; C7-C8-C9-C10 -33°; C7-N15-O16-H27 179°	0.0

N#Cc1ccc(/C(Cc2ccncc2)=N\O)cc1

conformer	shape	energy above the lowest (kJ/mol)
1	C5-C6-C7-C8 55°; C6-C7-C8-C9 65°; C7-C8-C9-C10 -104°; C7-N15-O16-H27 177°	0.0
2	C5-C6-C7-C8 -55°; C6-C7-C8-C9 -62°; C7-C8-C9-C10 -65°; C7-N15-O16-H27 -177°	0.1
3	C5-C6-C7-C8 -53°; C6-C7-C8-C9 -64°; C7-C8-C9-C10 -62°; C7-N15-O16-H27 -177°	0.1
4	C5-C6-C7-C8 119°; C6-C7-C8-C9 74°; C7-C8-C9-C10 -124°; C7-N15-O16-H27 -179°	1.0